**Calculated tautomers (isolated molecules, 298.15 K, machine-learned potential, ±2 kJ/mol)**

| tautomer A | tautomer B | ΔH (A to B) (kJ/mol) | ΔG (A to B) (kJ/mol) | B at equilibrium (%) |
| --- | --- | --- | --- | --- |
| CC(C)C1CCCCC1C(=O)O | CC(C)C1CCCCC1=C(O)O | 119 | 119 | <1 |